**Conformers of N#C[C@H](N)C(=O)NCO, computed (gas phase, atoms numbered as in the SMILES, hydrogens last, machine-learned potential, ±0.4 kJ/mol)**

| conformer | shape | relative energy (kJ/mol) |
| --- | --- | --- |
| 1 | C2-C3-N4-H11 -45°; C2-C3-C5-O6 -42°; C3-C5-N7-C8 173°; C5-N7-C8-O9 -65°; N7-C8-O9-H16 70° | 0.00 |
| 2 | C2-C3-N4-H11 73°; C2-C3-C5-O6 -31°; C3-C5-N7-C8 -179°; C5-N7-C8-O9 66°; N7-C8-O9-H16 -70° | 0.41 |
| 3 | C2-C3-N4-H11 -171°; C2-C3-C5-O6 161°; C3-C5-N7-C8 -179°; C5-N7-C8-O9 -66°; N7-C8-O9-H16 70° | 1.88 |
| 4 | C2-C3-N4-H11 157°; C2-C3-C5-O6 -83°; C3-C5-N7-C8 178°; C5-N7-C8-O9 -65°; N7-C8-O9-H16 70° | 3.92 |
| 5 | C2-C3-N4-H11 -56°; C2-C3-C5-O6 20°; C3-C5-N7-C8 -14°; C5-N7-C8-O9 -76°; N7-C8-O9-H16 67°; hydrogen bond O9-H···N4 2.06 Å | 14.23 |